Bonds broken and formed (calculated, isolated molecules, 298.15 K, bond dissociation enthalpies in kJ/mol, from a machine-learned potential, ±2 kJ/mol)

CCN1CC(S)CC1=O + O → O=C1CC(S)CN1CO + C; broken C-C in CCN1CC(S)CC1=O 347, O-H in O 496; formed C-O in O=C1CC(S)CN1CO 382, C-H in C 438; ΔH 843 - 820 = 23 kJ/mol

Cc1ncccc1Cl + ClCl → Cc1ncc(Cl)cc1Cl + Cl; broken C-H in Cc1ncccc1Cl 475, Cl-Cl in ClCl 242; formed C-Cl in Cc1ncc(Cl)cc1Cl 402, H-Cl in Cl 431; ΔH 717 - 833 = -116 kJ/mol